**Reaction energies (calculated, isolated molecules, 298.15 K, machine-learned potential, ±0.03 eV)**

reaction                                                                                     reaction enthalpy (eV)
CCC(=O)OC(=O)CCO + FCF -> O=C(CCO)OC(=O)CC(F)F + C (methane)                                 -0.251
C=CC(=O)OC(=O)CC(F)F + O (water) -> O=C(CCO)OC(=O)CC(F)F                                     -0.472
O=CCC(=O)OC(=O)CC(F)F + [H][H] (hydrogen) -> O=C(CCO)OC(=O)CC(F)F                            -0.869
O=C(O)CC(F)F + O=C(O)CCO -> O=C(CCO)OC(=O)CC(F)F + O (water)                                 0.495
O=C(CCO)OC(=O)C(Cl)C(F)F + Cl (hydrogen chloride) -> O=C(CCO)OC(=O)CC(F)F + ClCl (chlorine)  0.946
O=C(CC(F)F)OC(=O)C(Cl)CO + Cl (hydrogen chloride) -> O=C(CCO)OC(=O)CC(F)F + ClCl (chlorine)  1.101
CC(=O)OC(=O)CCO + CC(F)F -> O=C(CCO)OC(=O)CC(F)F + C (methane)                               0.054